# Enthalpies of homolysis (calculated, isolated molecules, 298.15 K, machine-learned potential, ±0.5 kcal/mol)

## COCC(C=O)Cc1ccccc1

bond: radicals formed | enthalpy of homolysis (kcal/mol)
C-H: COCC(C=O)Cc1cc[c]cc1 + hydrogen atom, [H] | 112.9
C-H: COCC(C=O)Cc1c[c]ccc1 + hydrogen atom, [H] | 112.4
C-H: COCC(C=O)Cc1[c]cccc1 + hydrogen atom, [H] | 112.4
C-C: [CH2]C(C=O)COC + phenyl radical, [c]1ccccc1 | 104.6
C-H: [CH2]OCC(C=O)Cc1ccccc1 + hydrogen atom, [H] | 96.7
C-H: CO[CH]C(C=O)Cc1ccccc1 + hydrogen atom, [H] | 95.3
C-H: COCC([CH]c1ccccc1)C=O + hydrogen atom, [H] | 89.4
C-H: COCC([C]=O)Cc1ccccc1 + hydrogen atom, [H] | 89.1
C-H: COC[C](C=O)Cc1ccccc1 + hydrogen atom, [H] | 88.4
C-O: methoxy radical, C[O] + [CH2]C(C=O)Cc1ccccc1 | 87.0
C-O: methyl radical, [CH3] + [O]CC(C=O)Cc1ccccc1 | 85.1
C-C: COC[CH]Cc1ccccc1 + formyl radical, [CH]=O | 83.6
C-C: [CH2]OC + O=C[CH]Cc1ccccc1 | 77.4
C-C: COC[CH]C=O + benzyl radical, [CH2]c1ccccc1 | 69.8

## C#CC(C)CCOC

C-H: [C]#CC(C)CCOC + hydrogen atom, [H] | 132.9
C-C: [C]#C + C[CH]CCOC | 124.5
C-H: C#CC([CH2])CCOC + hydrogen atom, [H] | 102.6
C-H: C#CC(C)[CH]COC + hydrogen atom, [H] | 101.7
C-H: C#CC(C)CCO[CH2] + hydrogen atom, [H] | 98.5
C-H: C#CC(C)C[CH]OC + hydrogen atom, [H] | 95.3
C-C: C#CC([CH2])C + [CH2]OC | 88.6
C-H: C#C[C](C)CCOC + hydrogen atom, [H] | 87.4
C-O: C#CC(C)C[CH2] + methoxy radical, C[O] | 86.5
C-O: C#CC(C)CC[O] + methyl radical, [CH3] | 83.9
C-C: C#C[CH]C + [CH2]COC | 79.0
C-C: C#C[CH]CCOC + methyl radical, [CH3] | 78.9

## CC(C)(CNN)N1CCc2nn(CN)cc21

C-H: CC(C)(CNN)N1CCc2nn(CN)[c]c21 + hydrogen atom, [H] | 112.2
N-H: CC(C)(CNN)N1CCc2nn(C[NH])cc21 + hydrogen atom, [H] | 101.6
C-H: [CH2]C(C)(CNN)N1CCc2nn(CN)cc21 + hydrogen atom, [H] | 101.4
C-H: CC(C)([CH]NN)N1CCc2nn(CN)cc21 + hydrogen atom, [H] | 91.7
C-H: CC(C)(CNN)N1[CH]Cc2nn(CN)cc21 + hydrogen atom, [H] | 90.8
C-H: CC(C)(CNN)N1CCc2nn([CH]N)cc21 + hydrogen atom, [H] | 89.0
C-H: CC(C)(CNN)N1C[CH]c2nn(CN)cc21 + hydrogen atom, [H] | 85.7
N-H: CC(C)(CN[NH])N1CCc2nn(CN)cc21 + hydrogen atom, [H] | 81.8
C-N: [CH2]n1cc2c(n1)CCN2C(C)(C)CNN + amino radical, [NH2] | 80.3
C-C: methyl radical, [CH3] + C[C](CNN)N1CCc2nn(CN)cc21 | 80.2
N-H: CC(C)(C[N]N)N1CCc2nn(CN)cc21 + hydrogen atom, [H] | 77.9
C-C: C[C](C)N1CCc2nn(CN)cc21 + [CH2]NN | 73.4
C-N: CC(C)(CNN)N1CCC2=N[N]C=C21 + [CH2]N | 70.8
C-N: [CH2]C(C)(C)N1CCc2nn(CN)cc21 + [NH]N | 67.0
C-N: C[C](C)CNN + NCn1cc2c(n1)CC[N]2 | 64.4
N-N: CC(C)(C[NH])N1CCc2nn(CN)cc21 + amino radical, [NH2] | 64.1

## C=C(C)c1ccnc(COC)n1

C-H: C=C(C)c1[c]cnc(COC)n1 + hydrogen atom, [H] | 113.3
C-H: [CH]=C(C)c1ccnc(COC)n1 + hydrogen atom, [H] | 110.9
C-C: C=[C]C + COCc1n[c]ccn1 | 109.4
C-H: C=C(C)c1c[c]nc(COC)n1 + hydrogen atom, [H] | 106.4
C-C: C=[C]c1ccnc(COC)n1 + methyl radical, [CH3] | 101.8
C-H: [CH2]OCc1nccc(C(=C)C)n1 + hydrogen atom, [H] | 96.1
C-C: C=C(C)c1ccn[c]n1 + [CH2]OC | 95.2
C-H: [CH2]C(=C)c1ccnc(COC)n1 + hydrogen atom, [H] | 89.3
C-O: C=C(C)c1ccnc(C[O])n1 + methyl radical, [CH3] | 83.5
C-H: C=C(C)c1ccnc([CH]OC)n1 + hydrogen atom, [H] | 83.4
C-O: [CH2]c1nccc(C(=C)C)n1 + methoxy radical, C[O] | 73.2

## NC(=O)c1ccnc(O)c1

C-O: NC(=O)c1c[c]ncc1 + hydroxyl radical, [OH] | 115.2
C-H: NC(=O)c1[c]cnc(O)c1 + hydrogen atom, [H] | 113.4
C-H: NC(=O)c1[c]c(O)ncc1 + hydrogen atom, [H] | 113.0
N-H: [NH]C(=O)c1ccnc(O)c1 + hydrogen atom, [H] | 111.3
C-H: NC(=O)c1c[c]nc(O)c1 + hydrogen atom, [H] | 109.0
C-N: amino radical, [NH2] + O=[C]c1ccnc(O)c1 | 99.4
C-C: N[C]=O + Oc1c[c]ccn1 | 99.2
O-H: NC(=O)c1ccnc([O])c1 + hydrogen atom, [H] | 97.3

## c1cc2c(cn1)SC2

C-H: [c]1cncc2c1CS2 + hydrogen atom, [H] | 113.3
C-H: [c]1nccc2c1SC2 + hydrogen atom, [H] | 107.8
C-H: [c]1cc2c(cn1)SC2 + hydrogen atom, [H] | 107.0
C-H: [CH]1Sc2cnccc21 + hydrogen atom, [H] | 91.8

## C1CCOCC1

C-H: [CH]1CCCOC1 + hydrogen atom, [H] | 100.3
C-H: [CH]1CCOCC1 + hydrogen atom, [H] | 99.0
C-H: [CH]1CCCCO1 + hydrogen atom, [H] | 96.0

## CS(=O)(=O)c1c[nH]c(C(=O)O)n1

C-H: CS(=O)(=O)c1[c][nH]c(C(=O)O)n1 + hydrogen atom, [H] | 123.5
O-H: CS(=O)(=O)c1c[nH]c(C([O])=O)n1 + hydrogen atom, [H] | 114.0
C-O: CS(=O)(=O)c1c[nH]c([C]=O)n1 + hydroxyl radical, [OH] | 112.2
C-C: CS(=O)(=O)c1c[nH][c]n1 + O=[C]O | 111.8
N-H: CS(=O)(=O)C1=C[N]C(C(=O)O)=N1 + hydrogen atom, [H] | 105.9
C-H: [CH2]S(=O)(=O)c1c[nH]c(C(=O)O)n1 + hydrogen atom, [H] | 104.7
C-S: C[S](=O)=O + O=C(O)c1n[c]c[nH]1 | 85.8
C-S: methyl radical, [CH3] + O=C(O)c1nc([S](=O)=O)c[nH]1 | 73.8